# Electron affinities of radicals, computed (isolated molecules, 298.15 K, ±0.02 eV)

radical: anion, electron affinity (eV)
COCCC(=N[O])SC: COCCC(=N[O-])SC, 1.871
COCC(CCF)=N[O]: COCC(CCF)=N[O-], 2.009
COCCC(=N[O])OC(C)=O: COCCC(=N[O-])OC(C)=O, 2.012
COCC([CH]C(C)=O)=NO: COCC([CH-]C(C)=O)=NO, 2.087
[CH2]C(=O)CC(COC)=NO: [CH2-]C(=O)CC(COC)=NO, 2.156
COCC(CC(C)=O)=N[O]: COCC(CC(C)=O)=N[O-], 2.206
[CH2]C(=O)OC(CCOC)=NO: [CH2-]C(=O)OC(CCOC)=NO, 2.269
COc1ccc(C([CH]C(=O)O)=NO)cc1: COc1ccc(C([CH-]C(=O)O)=NO)cc1, 2.337
COc1ccc(C(CC([O])=O)=NO)cc1: COc1ccc(C(CC(=O)[O-])=NO)cc1, 3.676